**Effects of one substituent (computed, isolated molecules, 298.15 K, from a machine-learned potential, ±0.019 eV)**

Bond dissociation enthalpy

| substituent | molecule | product | bond dissociation enthalpy (eV) |
| --- | --- | --- | --- |
| vinyl | C=CCC(CN)OC | [CH2]C(CC=C)OC + [NH2] | 3.745 |
| isopropenyl | C=C(C)CC(CN)OC | [CH2]C(CC(=C)C)OC + [NH2] | 3.755 |
| 4-aminophenyl | COC(CN)Cc1ccc(N)cc1 | [CH2]C(Cc1ccc(N)cc1)OC + [NH2] | 3.765 |
| dimethylamino | COC(CN)CN(C)C | [CH2]C(CN(C)C)OC + [NH2] | 3.770 |
| methylthio | COC(CN)CSC | [CH2]C(CSC)OC + [NH2] | 3.786 |
| carboxy | COC(CN)CC(=O)O | [CH2]C(CC(=O)O)OC + [NH2] | 3.793 |
| H | COC(C)CN | [CH2]C(C)OC + [NH2] | 3.804 |

Deprotonation enthalpy

| substituent | molecule | product | deprotonation enthalpy (eV) |
| --- | --- | --- | --- |
| carboxy | C=CCC(=O)CC(=O)O | C=CCC(=O)[CH-]C(=O)O | 14.224 |
| nitro | C=CCC(=O)C[N+](=O)[O-] | C=CCC(=O)[CH-][N+](=O)[O-] | 14.269 |
| formyl | C=CCC(=O)CC=O | C=CCC(=O)[CH-]C=O | 14.478 |
| cyano | C=CCC(=O)CC#N | C=CCC(=O)[CH-]C#N | 14.518 |
| carbamoyl | C=CCC(=O)CC(N)=O | C=CCC(=O)[CH-]C(N)=O | 14.647 |
| dimethoxyphosphoryl | C=CCC(=O)CP(=O)(OC)OC | C=CCC(=O)[CH-]P(=O)(OC)OC | 14.909 |
| 2-thienyl | C=CCC(=O)Cc1cccs1 | C=CCC(=O)[CH-]c1cccs1 | 14.962 |
| trifluoromethyl | C=CCC(=O)CC(F)(F)F | C=CCC(=O)[CH-]C(F)(F)F | 14.994 |
| ethynyl | C#CCC(=O)CC=C | C#C[CH-]C(=O)CC=C | 15.026 |
| phenyl | C=CCC(=O)Cc1ccccc1 | C=CCC(=O)[CH-]c1ccccc1 | 15.045 |
| vinyl | C=CCC(=O)CC=C | C=C[CH-]C(=O)CC=C | 15.142 |
| mercapto | C=CCC(=O)CS | C=CCC(=O)[CH-]S | 15.294 |
| chloro | C=CCC(=O)CCl | C=CCC(=O)[CH-]Cl | 15.398 |
| benzyl | C=CCC(=O)CCc1ccccc1 | C=CCC(=O)[CH-]Cc1ccccc1 | 15.515 |
| hydroxy | C=CCC(=O)CO | C=CCC(=O)[CH-]O | 15.564 |
| tert-butyl | C=CCC(=O)CC(C)(C)C | C=CCC(=O)[CH-]C(C)(C)C | 15.618 |
| fluoro | C=CCC(=O)CF | C=CCC(=O)[CH-]F | 15.664 |
| aminomethyl | C=CCC(=O)CCN | C=CCC(=O)[CH-]CN | 15.715 |
| ethyl | C=CCC(=O)CCC | C=CCC(=O)[CH-]CC | 15.746 |
| H | C=CCC(C)=O | C=CCC([CH2-])=O | 15.826 |